## Conformers of C[C@@H]1N(C)CCC[C@@]1(F)C(=O)Nc1ccncn1 (computed, gas phase, atoms numbered as in the SMILES, hydrogens last, machine-learned potential, ±0.004 eV)

conformer: shape | relative energy (eV)
1: C7-C8-C10-O11 63°; C8-C10-N12-C13 -179°; C10-N12-C13-C14 0°; C1 on C2 equatorial; C4 on N3 axial; F9 on C8 axial; C10 on C8 equatorial | 0.000
2: C7-C8-C10-O11 65°; C8-C10-N12-C13 179°; C10-N12-C13-C14 0° | 0.192
3: C7-C8-C10-O11 -116°; C8-C10-N12-C13 -179°; C10-N12-C13-C14 -1°; C1 on C2 equatorial; C4 on N3 axial; F9 on C8 axial; C10 on C8 equatorial | 0.256